Bonds broken and formed (calculated, gas phase, 298.15 K, bond dissociation enthalpies in kJ/mol, ±1.8 kJ/mol)

BrCCCBr + C (methane) → 2 CCBr (bromoethane)
Broken: C-C in BrCCCBr 369, C-H in C (methane) 438
Formed: C-C in CCBr (bromoethane) 378, C-H in CCBr (bromoethane) 417
ΔH = 807 - 795 = 12 kJ/mol